## Vibrations of c1ccc(-c2cccc(C3CC3)n2)cc1, C14H13N (calculated, isolated molecules, harmonic)

Harmonic vibrations (cm^-1): 28, 63, 88, 101, 149, 193, 242, 320, 338, 387, 410, 417, 452, 505, 590, 625, 632, 665, 703, 706, 753, 772, 791, 820, 838, 850, 858, 897, 932, 938, 940, 992, 1002, 1006, 1008, 1018, 1046, 1056, 1070, 1088, 1100, 1112, 1129, 1131, 1173, 1180, 1203, 1208, 1212, 1238, 1278, 1311, 1329, 1354, 1420, 1445, 1458, 1482, 1497, 1507, 1537, 1620, 1628, 1641, 1652, 3148, 3150, 3179, 3180, 3186, 3188, 3197, 3203, 3207, 3215, 3220, 3240, 3252
Zero-point energy: 145.4 kcal/mol
Entropy at 298.15 K (vibrations below 60 cm^-1 counted as 60): 455.7 J/(mol K)
Rotational constants (GHz): 1.139, 0.391, 0.300